## Computed bond dissociation enthalpies (gas phase, 298.15 K, ±0.02 eV)

### Sc1ncccc1C1CC1

bond,radicals formed,bond dissociation enthalpy (eV)
C-C,Sc1[c]cccn1 + [CH]1CC1,4.950
C-H,Sc1nc[c]cc1C1CC1 + [H] (hydrogen atom),4.934
C-H,Sc1ncc[c]c1C1CC1 + [H] (hydrogen atom),4.866
C-H,Sc1ncccc1C1[CH]C1 + [H] (hydrogen atom),4.715
C-H,Sc1n[c]ccc1C1CC1 + [H] (hydrogen atom),4.687
C-H,Sc1ncccc1[C]1CC1 + [H] (hydrogen atom),4.206
S-H,[S]c1ncccc1C1CC1 + [H] (hydrogen atom),3.797
C-S,[SH] (sulfanyl radical) + [c]1ncccc1C1CC1,3.655

### Sc1ncccc1Cl

bond,radicals formed,bond dissociation enthalpy (eV)
C-H,Sc1nc[c]cc1Cl + [H] (hydrogen atom),4.947
C-H,Sc1ncc[c]c1Cl + [H] (hydrogen atom),4.942
C-H,Sc1n[c]ccc1Cl + [H] (hydrogen atom),4.706
C-Cl,Sc1[c]cccn1 + [Cl] (chlorine atom),4.193
S-H,[S]c1ncccc1Cl + [H] (hydrogen atom),3.819
C-S,[SH] (sulfanyl radical) + Clc1[c]nccc1,3.732

### [N-]=[N+]=Cc1ccccn1 (2-diazomethylpyridine)

bond,radicals formed,bond dissociation enthalpy (eV)
C-H,[N-]=[N+]=Cc1cc[c]cn1 + [H] (hydrogen atom),4.950
C-H,[N-]=[N+]=Cc1[c]cccn1 + [H] (hydrogen atom),4.904
C-H,[N-]=[N+]=Cc1c[c]ccn1 + [H] (hydrogen atom),4.858
C-H,[N-]=[N+]=Cc1ccc[c]n1 + [H] (hydrogen atom),4.657
C-C,[CH]=[N+]=[N-] + [c]1ccccn1,4.413
C-H,[N-]=[N+]=[C]c1ccccn1 + [H] (hydrogen atom),4.219

### [N-]=[N+]=Cc1ncccc1C(N)=O

bond,radicals formed,bond dissociation enthalpy (eV)
C-H,[N-]=[N+]=Cc1nc[c]cc1C(N)=O + [H] (hydrogen atom),4.960
N-H,[N-]=[N+]=Cc1ncccc1C([NH])=O + [H] (hydrogen atom),4.765
C-H,[N-]=[N+]=Cc1ncc[c]c1C(N)=O + [H] (hydrogen atom),4.765
C-H,[N-]=[N+]=Cc1n[c]ccc1C(N)=O + [H] (hydrogen atom),4.646
C-C,[N-]=[N+]=Cc1[c]cccn1 + N[C]=O,4.358
C-C,[CH]=[N+]=[N-] + NC(=O)c1[c]nccc1,4.297
C-N,[N-]=[N+]=Cc1ncccc1[C]=O + [NH2] (amino radical),4.196
C-H,[N-]=[N+]=[C]c1ncccc1C(N)=O + [H] (hydrogen atom),4.145